## Calculated reaction thermochemistry (gas phase, 298.15 K, ±0.8 kcal/mol)

| reaction | type | ΔH (kcal/mol) |
| --- | --- | --- |
| O=P(O)(O)OC(CO)CF + ClCl (chlorine) → O=P(O)(O)OC(Cl)(CO)CF + Cl (hydrogen chloride) | chlorination of a saturated carbon | -29.6 |
| O=P(O)(O)OC(CO)CF → C=C(CF)OP(=O)(O)O + O (water) | loss of water | 10.1 |
| O=P(O)(O)OC(CO)CF → O=CC(CF)OP(=O)(O)O + [H][H] (hydrogen) | loss of hydrogen from the alcohol | 19.6 |
| O=P(O)(O)OC(CO)CF + C (methane) → CCF + O=P(O)(O)OCCO | exchange of groups with methane | 1.4 |
| O=P(O)(O)OC(CO)CF + C (methane) → CC(CO)OP(=O)(O)O + CF (fluoromethane) | exchange of groups with methane | 1.1 |
| O=P(O)(O)OC(CO)CF + ClCl (chlorine) → O=P(O)(O)OC(CO)C(F)Cl + Cl (hydrogen chloride) | chlorination of a saturated carbon | -28.5 |
| O=P(O)(O)OC(CO)CF + O (water) → O=P(O)(O)O (phosphoric acid) + OCC(O)CF | hydrolysis of the phosphate | 1.4 |
| O=P(O)(O)OC(CO)OC(F)(F)F → O=CC(OC(F)(F)F)OP(=O)(O)O + [H][H] (hydrogen) | loss of hydrogen from the alcohol | 23.8 |
| O=P(O)(O)OC(CO)OC(F)(F)F + ClCl (chlorine) → O=P(O)(O)OC(Cl)(CO)OC(F)(F)F + Cl (hydrogen chloride) | chlorination of a saturated carbon | -25.3 |
| O=P(O)(O)OC(CO)OC(F)(F)F → C=C(OC(F)(F)F)OP(=O)(O)O + O (water) | loss of water | 14.9 |
| O=P(O)(O)OC(CO)OC(F)(F)F + O (water) → O=P(O)(O)O (phosphoric acid) + OCC(O)OC(F)(F)F | hydrolysis of the phosphate | -1.0 |
| O=P(O)(O)OC(CO)OC(F)(F)F + ClCl (chlorine) → O=P(O)(O)OC(OC(F)(F)F)C(O)Cl + Cl (hydrogen chloride) | chlorination of a saturated carbon | -30.8 |
| O=P(O)(O)OC(CO)OC(F)(F)F + C (methane) → CC(OC(F)(F)F)OP(=O)(O)O + CO (methanol) | exchange of groups with methane | 5.4 |
| O=P(O)(O)OC(CO)Oc1ccccc1 + C (methane) → CC(Oc1ccccc1)OP(=O)(O)O + CO (methanol) | exchange of groups with methane | 5.9 |
| O=P(O)(O)OC(CO)Oc1ccccc1 + O[N+](=O)[O-] (nitric acid) → O=[N+]([O-])c1ccccc1OC(CO)OP(=O)(O)O + O (water) | nitration of the aromatic ring with nitric acid | -22.8 |
| O=P(O)(O)OC(CO)Oc1ccccc1 + C (methane) → CCO (ethanol) + O=P(O)(O)OCOc1ccccc1 | exchange of groups with methane | 9.4 |
| O=P(O)(O)OC(CO)Oc1ccccc1 + ClCl (chlorine) → O=P(O)(O)OC(CO)Oc1cccc(Cl)c1 + Cl (hydrogen chloride) | chlorination of the aromatic ring | -29.4 |
| O=P(O)(O)OC(CO)Oc1ccccc1 + ClCl (chlorine) → O=P(O)(O)OC(Cl)(CO)Oc1ccccc1 + Cl (hydrogen chloride) | chlorination of a saturated carbon | -28.6 |
| O=P(O)(O)OC(CO)Oc1ccccc1 → C=C(Oc1ccccc1)OP(=O)(O)O + O (water) | loss of water | 11.8 |
| O=P(O)(O)OC(CO)Oc1ccccc1 → O=CC(Oc1ccccc1)OP(=O)(O)O + [H][H] (hydrogen) | loss of hydrogen from the alcohol | 21.9 |
| O=P(O)(O)OC(CO)Oc1ccccc1 + O[N+](=O)[O-] (nitric acid) → O=[N+]([O-])c1cccc(OC(CO)OP(=O)(O)O)c1 + O (water) | nitration of the aromatic ring with nitric acid | -30.4 |
| O=P(O)(O)OC(CO)c1ccc(C(F)(F)F)cc1 + O[N+](=O)[O-] (nitric acid) → O=[N+]([O-])c1cc(C(F)(F)F)ccc1C(CO)OP(=O)(O)O + O (water) | nitration of the aromatic ring with nitric acid | -26.5 |
| O=P(O)(O)OC(CO)c1ccc(C(F)(F)F)cc1 → C=C(OP(=O)(O)O)c1ccc(C(F)(F)F)cc1 + O (water) | loss of water | 9.9 |
| O=P(O)(O)OC(CO)c1ccc(C(F)(F)F)cc1 + ClCl (chlorine) → O=P(O)(O)OC(CO)c1ccc(C(F)(F)F)c(Cl)c1 + Cl (hydrogen chloride) | chlorination of the aromatic ring | -23.4 |
| O=P(O)(O)OC(CO)c1ccc(C(F)(F)F)cc1 + C (methane) → Cc1ccc(C(CO)OP(=O)(O)O)cc1 + FC(F)F (fluoroform) | exchange of groups with methane | 4.8 |
| O=P(O)(O)OC(CO)c1ccc(C(F)(F)F)cc1 + ClCl (chlorine) → O=P(O)(O)OC(CO)c1ccc(C(F)(F)F)cc1Cl + Cl (hydrogen chloride) | chlorination of the aromatic ring | -25.2 |
| O=P(O)(O)OC(CO)c1ccc(C(F)(F)F)cc1 → O=CC(OP(=O)(O)O)c1ccc(C(F)(F)F)cc1 + [H][H] (hydrogen) | loss of hydrogen from the alcohol | 21.1 |
| O=P(O)(O)OC(CO)c1ccc(C(F)(F)F)cc1 + O (water) → O=P(O)(O)O (phosphoric acid) + OCC(O)c1ccc(C(F)(F)F)cc1 | hydrolysis of the phosphate | 4.3 |
| O=P(O)(O)OC(CO)c1ccc(C(F)(F)F)cc1 + C (methane) → CC(OP(=O)(O)O)c1ccc(C(F)(F)F)cc1 + CO (methanol) | exchange of groups with methane | 8.8 |
| O=P(O)(O)OC(CO)c1ccco1 → O=CC(OP(=O)(O)O)c1ccco1 + [H][H] (hydrogen) | loss of hydrogen from the alcohol | 21.8 |
| O=P(O)(O)OC(CO)c1ccco1 + C (methane) → CC(OP(=O)(O)O)c1ccco1 + CO (methanol) | exchange of groups with methane | 9.0 |
| O=P(O)(O)OC(CO)c1ccco1 + ClCl (chlorine) → O=P(O)(O)OC(Cl)(CO)c1ccco1 + Cl (hydrogen chloride) | chlorination of a saturated carbon | -26.5 |
| O=P(O)(O)OC(CO)c1ccco1 → C=C(OP(=O)(O)O)c1ccco1 + O (water) | loss of water | 8.9 |
| O=P(O)(O)OC(CO)c1ccco1 + O (water) → O=P(O)(O)O (phosphoric acid) + OCC(O)c1ccco1 | hydrolysis of the phosphate | 4.3 |
| O=P(O)(O)OC(CO)c1ccco1 + C (methane) → CCO (ethanol) + O=P(O)(O)OCc1ccco1 | exchange of groups with methane | 9.4 |
| O=P(O)(O)OC(CO)c1ccco1 + ClCl (chlorine) → O=P(O)(O)OC(CO)c1ccc(Cl)o1 + Cl (hydrogen chloride) | chlorination of the aromatic ring | -25.6 |
| O=P(O)(O)OC(CO)c1ccco1 + O[N+](=O)[O-] (nitric acid) → O=[N+]([O-])c1ccc(C(CO)OP(=O)(O)O)o1 + O (water) | nitration of the aromatic ring with nitric acid | -23.6 |
| O=P(O)(O)OC(CO)c1ccncc1 + C (methane) → Cc1ccncc1 + O=P(O)(O)OCCO | exchange of groups with methane | 2.5 |
| O=P(O)(O)OC(CO)c1ccncc1 + ClCl (chlorine) → O=P(O)(O)OC(c1ccncc1)C(O)Cl + Cl (hydrogen chloride) | chlorination of a saturated carbon | -32.7 |
| O=P(O)(O)OC(CO)c1ccncc1 + C (methane) → CC(OP(=O)(O)O)c1ccncc1 + CO (methanol) | exchange of groups with methane | 7.7 |
| O=P(O)(O)OC(CO)c1ccncc1 + ClCl (chlorine) → O=P(O)(O)OC(CO)c1ccncc1Cl + Cl (hydrogen chloride) | chlorination of the aromatic ring | -27.3 |
| O=P(O)(O)OC(CO)c1ccncc1 + O (water) → O=P(O)(O)O (phosphoric acid) + OCC(O)c1ccncc1 | hydrolysis of the phosphate | 3.2 |
| O=P(O)(O)OC(CO)c1ccncc1 + O[N+](=O)[O-] (nitric acid) → O=[N+]([O-])c1cc(C(CO)OP(=O)(O)O)ccn1 + O (water) | nitration of the aromatic ring with nitric acid | -29.7 |
| O=P(O)(O)OC(CO)c1ccncc1 → O=CC(OP(=O)(O)O)c1ccncc1 + [H][H] (hydrogen) | loss of hydrogen from the alcohol | 20.9 |
| O=P(O)(O)OC(CO)c1ccncc1 + ClCl (chlorine) → O=P(O)(O)OC(Cl)(CO)c1ccncc1 + Cl (hydrogen chloride) | chlorination of a saturated carbon | -28.8 |
| O=P(O)(O)OC(F)CO + ClCl (chlorine) → O=P(O)(O)OC(F)C(O)Cl + Cl (hydrogen chloride) | chlorination of a saturated carbon | -29.1 |
| O=P(O)(O)OC(F)CO + C (methane) → CC(F)OP(=O)(O)O + CO (methanol) | exchange of groups with methane | 5.6 |
| O=P(O)(O)OC(F)CO → C=C(F)OP(=O)(O)O + O (water) | loss of water | 14.5 |
| O=P(O)(O)OC(F)CO + ClCl (chlorine) → O=P(O)(O)OC(F)(Cl)CO + Cl (hydrogen chloride) | chlorination of a saturated carbon | -29.1 |
| O=P(O)(O)OC(F)CO + O (water) → O=P(O)(O)O (phosphoric acid) + OCC(O)F | hydrolysis of the phosphate | -0.6 |
| O=P(O)(O)OC(F)CO → O=CC(F)OP(=O)(O)O + [H][H] (hydrogen) | loss of hydrogen from the alcohol | 24.6 |
| O=P(O)(O)OC(F)CO + C (methane) → CCO (ethanol) + O=P(O)(O)OCF | exchange of groups with methane | 10.3 |
| O=P(O)(O)OC(O)CO + ClCl (chlorine) → O=P(O)(O)OC(O)(Cl)CO + Cl (hydrogen chloride) | chlorination of a saturated carbon | -30.5 |
| O=P(O)(O)OC(O)CO + O (water) → O=P(O)(O)O (phosphoric acid) + OCC(O)O | hydrolysis of the phosphate | 3.8 |
| O=P(O)(O)OC(O)CO + ClCl (chlorine) → O=P(O)(O)OC(O)C(O)Cl + Cl (hydrogen chloride) | chlorination of a saturated carbon | -28.2 |
| O=P(O)(O)OC(O)CO → O=C(CO)OP(=O)(O)O + [H][H] (hydrogen) | loss of hydrogen from the alcohol | 12.6 |
| O=P(O)(O)OC(O)CO + C (methane) → CCO (ethanol) + O=P(O)(O)OCO | exchange of groups with methane | 10.7 |
| O=P(O)(O)OC(O)CO → O=CC(O)OP(=O)(O)O + [H][H] (hydrogen) | loss of hydrogen from the alcohol | 23.0 |
| O=P(O)(O)OC(O)CO + C (methane) → CC(O)OP(=O)(O)O + CO (methanol) | exchange of groups with methane | 7.1 |
| O=P(O)(O)OC(O)CO → C=C(O)OP(=O)(O)O + O (water) | loss of water | 13.0 |